Calculated bond dissociation enthalpies of CC(C)(C)n1ccc(=O)cc1 (isolated molecules, 298.15 K, from a machine-learned potential, ±2 kJ/mol)

| bond | radicals formed | bond dissociation enthalpy (kJ/mol) |
| --- | --- | --- |
| C-C | [CH3] + C[C](C)n1ccc(=O)cc1 | 342 |
| C-N | C[C](C)C + O=C1C=C[N]C=C1 | 304 |
| C-H | [CH2]C(C)(C)n1ccc(=O)cc1 + [H] | 426 |
| C-H | CC(C)(C)n1[c]cc(=O)cc1 + [H] | 457 |
| C-H | CC(C)(C)n1c[c]c(=O)cc1 + [H] | 482 |